Computed bonds broken and formed (isolated molecules, 298.15 K, bond dissociation enthalpies in kJ/mol, ±2 kJ/mol)

O=[N+]([O-])CCCCCF + chloromethane, CCl -> methane, C + O=[N+]([O-])CC(Cl)CCCF
Broken: H-C in O=[N+]([O-])CCCCCF 415.8, C-Cl in chloromethane, CCl 349.7
Formed: H-C in methane, C 438.0, C-Cl in O=[N+]([O-])CC(Cl)CCCF 347.9
ΔH = 765.5 - 785.9 = -20.4 kJ/mol